## Conformers (computed, isolated molecules, atoms numbered as in the SMILES, hydrogens last, from a machine-learned potential, ±0.1 kcal/mol)

### C=C[C@@H](O)Cl

conformer,shape,ΔE (kcal/mol)
1,C1-C2-C3-O4 9°; C2-C3-O4-H10 56°,0.00
2,C1-C2-C3-O4 2°; C2-C3-O4-H10 -178°,0.24
3,C1-C2-C3-O4 127°; C2-C3-O4-H10 178°,0.32
4,C1-C2-C3-O4 -125°; C2-C3-O4-H10 53°,0.71

### C=C[C@@H](O)F

conformer,shape,ΔE (kcal/mol)
1,C1-C2-C3-O4 -122°; C2-C3-O4-H10 46°,0.00
2,C1-C2-C3-O4 18°; C2-C3-O4-H10 49°,0.04
3,C1-C2-C3-O4 128°; C2-C3-O4-H10 -176°,0.44
4,C1-C2-C3-O4 12°; C2-C3-O4-H10 -172°,0.60

### C=C[C@@H](O)N(C)C

conformer,shape,ΔE (kcal/mol)
1,C1-C2-C3-O4 13°; C2-C3-O4-H12 50°; C2-C3-N5-C6 -65°,0.00
2,C1-C2-C3-O4 136°; C2-C3-O4-H12 169°; C2-C3-N5-C6 76°,0.26
3,C1-C2-C3-O4 7°; C2-C3-O4-H12 -162°; C2-C3-N5-C6 -64°,0.42
4,C1-C2-C3-O4 -147°; C2-C3-O4-H12 49°; C2-C3-N5-C6 163°,1.10
5,C1-C2-C3-O4 -151°; C2-C3-O4-H12 -166°; C2-C3-N5-C6 -69°,1.35